**Reaction enthalpies from bond strengths, computed (isolated molecules, 298.15 K, bond dissociation enthalpies in kcal/mol, ±0.5 kcal/mol)**

CN(C)c1cccnc1F + ClCl -> CN(C)c1ccc(Cl)nc1F + Cl; broken C-H in CN(C)c1cccnc1F 109.1, Cl-Cl in ClCl 57.8; formed C-Cl in CN(C)c1ccc(Cl)nc1F 95.6, H-Cl in Cl 103.0; ΔH 166.9 - 198.6 = -31.7 kcal/mol